## Calculated deprotonation enthalpies of C[Si](C)(C)c1cc(=O)[nH]c(=O)[nH]1 (gas phase, 298.15 K, ±2 kJ/mol)

ion formed	atom	deprotonation enthalpy (kJ/mol)
C[Si](C)(C)c1cc(=O)[nH]c(=O)[n-]1	N	1404
C[Si](C)(C)c1cc(=O)[n-]c(=O)[nH]1	N	1452